Acidities, calculated (isolated molecules, 298.15 K, ±0.02 eV)

C#CC1CC(OC(C)=O)C(=O)O1:

ion formed	atom	deprotonation enthalpy (eV)
C#CC1CC(OC([CH2-])=O)C(=O)O1	C	15.527
C#CC1C[C-](OC(C)=O)C(=O)O1	C	15.530
[C-]#CC1CC(OC(C)=O)C(=O)O1	C	15.726

C#CC1CC(OC(C)=O)OC1=O:

ion formed	atom	deprotonation enthalpy (eV)
C#C[C-]1CC(OC(C)=O)OC1=O	C	14.875
C#CC1CC(OC([CH2-])=O)OC1=O	C	15.484
[C-]#CC1CC(OC(C)=O)OC1=O	C	15.869

C#CC1CC(OC)OC1=O:

ion formed	atom	deprotonation enthalpy (eV)
C#C[C-]1CC(OC)OC1=O	C	15.066
[C-]#CC1CC(OC)OC1=O	C	16.026

C#CC1CC(S(C)(=O)=O)OC1=O:

ion formed	atom	deprotonation enthalpy (eV)
C#C[C-]1CC(S(C)(=O)=O)OC1=O	C	14.567
C#CC1CC(S([CH2-])(=O)=O)OC1=O	C	15.291
C#CC1C[C-](S(C)(=O)=O)OC1=O	C	15.477
[C-]#CC1CC(S(C)(=O)=O)OC1=O	C	15.758

C#CC1CC([N+](=O)[O-])C(=O)O1:

ion formed	atom	deprotonation enthalpy (eV)
C#CC1C[C-]([N+](=O)[O-])C(=O)O1	C	14.300
[C-]#CC1CC([N+](=O)[O-])C(=O)O1	C	15.423

C#CC1CC([N+](=O)[O-])OC1=O:

ion formed	atom	deprotonation enthalpy (eV)
C#C[C-]1CC([N+](=O)[O-])OC1=O	C	14.566
C#CC1C[C-]([N+](=O)[O-])OC1=O	C	15.087
[C-]#CC1CC([N+](=O)[O-])OC1=O	C	15.696

C#CC1CC(c2ccccc2)C(=O)O1:

ion formed	atom	deprotonation enthalpy (eV)
C#CC1C[C-](c2ccccc2)C(=O)O1	C	14.963
[C-]#CC1CC(c2ccccc2)C(=O)O1	C	15.777

C#CC1CC(c2ccccc2)OC1=O:

ion formed	atom	deprotonation enthalpy (eV)
C#C[C-]1CC(c2ccccc2)OC1=O	C	15.023
[C-]#CC1CC(c2ccccc2)OC1=O	C	15.924

C#CC1CCC(=O)O1:

ion formed	atom	deprotonation enthalpy (eV)
C#CC1C[CH-]C(=O)O1	C	15.806
[C-]#CC1CCC(=O)O1	C	15.852

C=CC1CC(Br)C(=O)O1:

ion formed	atom	deprotonation enthalpy (eV)
C=CC1C[C-](Br)C(=O)O1	C	15.489

C=CC1CC(C(=O)O)C(=O)O1:

ion formed	atom	deprotonation enthalpy (eV)
C=CC1C[C-](C(=O)O)C(=O)O1	C	14.415
C=CC1CC(C(=O)[O-])C(=O)O1	O	14.451

C=CC1CC(C(=O)O)OC1=O:

ion formed	atom	deprotonation enthalpy (eV)
C=CC1CC(C(=O)[O-])OC1=O	O	14.258
C=C[C-]1CC(C(=O)O)OC1=O	C	14.616
C=CC1C[C-](C(=O)O)OC1=O	C	15.527